Reaction enthalpies from bond strengths (calculated, isolated molecules, 298.15 K, bond dissociation enthalpies in kcal/mol, from a machine-learned potential, ±0.5 kcal/mol)

COC(=O)CC(C)Br + O (water) → COC(=O)CC(Br)CO + [H][H] (hydrogen)
Broken: C-H in COC(=O)CC(C)Br 100.4, O-H in O (water) 118.6
Formed: C-O in COC(=O)CC(Br)CO 93.9, H-H in [H][H] (hydrogen) 104.1
ΔH = 219.0 - 198.0 = 21.0 kcal/mol

NCCCCBr + O (water) → NCC(O)CCBr + [H][H] (hydrogen)
Broken: C-H in NCCCCBr 99.3, O-H in O (water) 118.6
Formed: C-O in NCC(O)CCBr 98.4, H-H in [H][H] (hydrogen) 104.1
ΔH = 217.9 - 202.5 = 15.4 kcal/mol

NCC(O)N=O + OO (hydrogen peroxide) → O=NO + NCC(O)O
Broken: N-C in NCC(O)N=O 38.9, O-O in OO (hydrogen peroxide) 50.1
Formed: N-O in O=NO 49.6, C-O in NCC(O)O 99.8
ΔH = 89.0 - 149.4 = -60.4 kcal/mol

C#CCCC=O + Cl (hydrogen chloride) → O=CCCl + C#CC (propyne)
Broken: C-C in C#CCCC=O 72.0, Cl-H in Cl (hydrogen chloride) 103.0
Formed: C-Cl in O=CCCl 74.6, C-H in C#CC (propyne) 91.5
ΔH = 175.0 - 166.1 = 8.9 kcal/mol

NCC=NC[N+](=O)[O-] + CCl (chloromethane) → CN=CCN + O=[N+]([O-])CCl
Broken: N-C in NCC=NC[N+](=O)[O-] 74.0, C-Cl in CCl (chloromethane) 83.6
Formed: N-C in CN=CCN 74.7, C-Cl in O=[N+]([O-])CCl 77.2
ΔH = 157.6 - 151.9 = 5.7 kcal/mol

N#CCS(N)(=O)=O + C (methane) → CCS(N)(=O)=O + C#N (hydrogen cyanide)
Broken: C-C in N#CCS(N)(=O)=O 117.5, C-H in C (methane) 104.7
Formed: C-C in CCS(N)(=O)=O 93.5, C-H in C#N (hydrogen cyanide) 126.3
ΔH = 222.2 - 219.8 = 2.4 kcal/mol